## Vibrations of CP(C)C(=O)/C=C\[C@H](O)C(N)=O, C7H12NO3P, calculated (gas phase, harmonic)

Frequencies (harmonic, cm-1): 34, 43, 72, 103, 131, 135, 152, 176, 215, 226, 247, 291, 315, 333, 380, 428, 443, 462, 519, 550, 629, 663, 688, 701, 743, 747, 769, 831, 835, 887, 910, 927, 971, 1009, 1056, 1076, 1130, 1146, 1237, 1258, 1321, 1331, 1335, 1370, 1432, 1453, 1462, 1465, 1476, 1478, 1627, 1642, 1682, 1765, 3039, 3044, 3058, 3128, 3134, 3138, 3147, 3161, 3179, 3509, 3650, 3702
Zero-point energy: 118.9 kcal/mol
Entropy at 298.15 K (vibrations below 60 cm^-1 counted as 60): 495.4 J/(mol K)
Rotational constants (GHz): 1.729, 0.398, 0.358